Geometry, calculated (isolated molecules, Å, at the energy minimum)

O=C(CCCO)Nc1ccccn1, C9H12N2O2

Rotational constants (GHz): 2.103, 0.345, 0.327

25
O=C(CCCO)Nc1ccccn1
C 1.771 -1.065 0.826
H -2.350 0.062 0.550
N -0.556 2.825 -0.142
C 0.350 -0.568 0.640
H 2.876 -2.899 0.897
H 2.578 -2.448 -2.555
C 1.696 -2.920 -0.877
O -0.622 -1.284 0.793
H 1.776 -4.003 -1.003
H 1.131 1.266 0.183
C -2.899 3.330 -0.189
C -0.862 1.563 0.161
H 2.052 -0.831 1.855
H 0.703 -2.609 -1.210
H 1.141 -3.085 1.172
C -2.170 1.095 0.307
H -3.675 4.066 -0.337
C -1.564 3.682 -0.312
C 1.889 -2.560 0.579
H -4.222 1.688 0.231
N 0.271 0.761 0.319
H -1.279 4.697 -0.558
O 2.709 -2.254 -1.627
C -3.196 2.009 0.126
H 2.451 -0.519 0.171

C#C[C@H](CC=O)C(=O)O, C6H6O3

Rotational constants (GHz): 2.201, 1.382, 1.018

15
C#C[C@H](CC=O)C(=O)O
C -0.769 2.505 -1.269
H -1.048 -0.642 -0.751
O 2.027 -0.441 -0.060
C -0.359 -1.375 1.738
H 0.386 0.610 1.643
C -0.573 1.391 -0.854
O 1.056 -0.790 -2.051
H -0.332 -1.463 2.837
H -1.359 0.477 1.525
C -0.420 0.026 1.197
H 1.961 -1.051 -2.263
C 1.055 -0.419 -0.764
C -0.324 0.052 -0.322
H -0.947 3.481 -1.645
O -0.354 -2.360 1.041

C[Si](C)(C)N(N)c1cnc(NC(=O)c2ncns2)cn1, C10H15N7OSSi

Rotational constants (GHz): 0.955, 0.099, 0.092

35
C[Si](C)(C)N(N)c1cnc(NC(=O)c2ncns2)cn1
C -3.711 0.286 -0.306
H 0.411 1.230 1.641
H 1.011 -1.179 -2.512
H -2.217 -3.095 1.282
H 3.680 1.357 -0.187
H 7.364 3.334 0.711
H -2.089 -1.462 1.945
H -4.671 0.251 0.212
N 2.882 1.428 0.429
C -4.076 -2.546 -1.336
C 3.029 2.178 1.542
H -3.693 -3.566 -1.397
H -1.950 -1.755 -3.199
N -1.268 -2.091 -2.532
N 1.906 0.058 -1.126
H -4.263 -2.192 -2.351
H -5.042 -2.593 -0.828
H -1.448 -3.076 -2.385
N -1.442 -1.401 -1.303
C 4.386 2.781 1.660
C -2.701 -2.119 1.331
C 6.438 3.328 1.264
C -0.340 -0.687 -0.887
S 4.813 3.779 2.970
N -0.494 -0.016 0.254
Si -2.951 -1.411 -0.370
H -3.061 0.981 0.222
H -3.888 0.674 -1.310
O 2.186 2.383 2.400
N 6.335 4.002 2.389
C 0.539 0.690 0.717
C 0.882 -0.642 -1.586
C 1.742 0.721 0.020
H -3.667 -2.251 1.822
N 5.368 2.621 0.806